Electron affinities of radicals, computed (isolated molecules, 298.15 K, ±0.5 kcal/mol):

radical	anion	electron affinity (kcal/mol)
[CH2]S(=O)c1cccc(C2CCC2)c1	[CH2-]S(=O)c1cccc(C2CCC2)c1	46.0
CSc1cccc(C([O])=O)c1	CSc1cccc(C(=O)[O-])c1	85.5